Conformers (calculated, isolated molecules, atoms numbered as in the SMILES, hydrogens last, ±0.1 kcal/mol)

COC(=O)[C@H]1[C@H]2OCCC[C@H]2[C@@H](NN)CC[C@@H]1[N+](=O)[O-]

conformer	shape	relative energy (kcal/mol)
1	C1-O2-C3-O4 -1°; O2-C3-C5-C6 77°; C11-C12-N13-N14 -159°; C12-N13-N14-H35 -90°; C16-C17-N18-O19 80°; C5 on C6 equatorial; C12 on C11 axial	0.00
2	C1-O2-C3-O4 -1°; O2-C3-C5-C6 77°; C11-C12-N13-N14 -64°; C12-N13-N14-H35 -83°; C16-C17-N18-O19 82°	1.03
3	C1-O2-C3-O4 -1°; O2-C3-C5-C6 78°; C11-C12-N13-N14 -69°; C12-N13-N14-H35 87°; C16-C17-N18-O19 -94°	1.04
4	C1-O2-C3-O4 4°; O2-C3-C5-C6 -102°; C11-C12-N13-N14 -63°; C12-N13-N14-H35 -83°; C16-C17-N18-O19 -94°	1.07
5	C1-O2-C3-O4 4°; O2-C3-C5-C6 -103°; C11-C12-N13-N14 -165°; C12-N13-N14-H35 84°; C16-C17-N18-O19 -93°	1.26

Cc1c(Cl)ccc(/C=N/O)c1C

conformer	shape	relative energy (kcal/mol)
1	C6-C7-C8-N9 13°; C8-N9-O10-H19 -180°	0.00
2	C6-C7-C8-N9 164°; C8-N9-O10-H19 180°	0.45

CC(=O)C[C@H]1C(=O)N[C@H]1c1ccc([N+](=O)[O-])cc1

conformer	shape	relative energy (kcal/mol)
1	C1-C2-C4-C5 168°; C2-C4-C5-C6 -177°; N8-C9-C10-C11 16°; C12-C13-N14-O15 1°	0.00
2	C1-C2-C4-C5 172°; C2-C4-C5-C6 -176°; N8-C9-C10-C11 -165°; C12-C13-N14-O15 0°	0.05
3	C1-C2-C4-C5 -106°; C2-C4-C5-C6 80°; N8-C9-C10-C11 15°; C12-C13-N14-O15 180°	2.93

CC(=O)C[C@H]1C(=O)N[C@@H]1c1ccc([N+](=O)[O-])cc1

conformer	shape	relative energy (kcal/mol)
1	C1-C2-C4-C5 -170°; C2-C4-C5-C6 -168°; N8-C9-C10-C11 -27°; C12-C13-N14-O15 -2°	0.00
2	C1-C2-C4-C5 -173°; C2-C4-C5-C6 -168°; N8-C9-C10-C11 -20°; C12-C13-N14-O15 -180°	0.01
3	C1-C2-C4-C5 -98°; C2-C4-C5-C6 -169°; N8-C9-C10-C11 -19°; C12-C13-N14-O15 179°	0.75
4	C1-C2-C4-C5 167°; C2-C4-C5-C6 -46°; N8-C9-C10-C11 -26°; C12-C13-N14-O15 0°	0.91

C[Si](C)(C)c1ccc(CN[C@H]2CC[C@H]3SCO[C@H]32)[nH]1

conformer	shape	relative energy (kcal/mol)
1	C1-Si2-C5-C6 60°; C7-C8-C9-N10 -139°; C8-C9-N10-C11 72°; C9-N10-C11-C12 153°	0.00
2	C1-Si2-C5-C6 -133°; C7-C8-C9-N10 -140°; C8-C9-N10-C11 68°; C9-N10-C11-C12 58°	0.08
3	C1-Si2-C5-C6 -2°; C7-C8-C9-N10 -144°; C8-C9-N10-C11 -173°; C9-N10-C11-C12 179°	0.41
4	C1-Si2-C5-C6 -142°; C7-C8-C9-N10 146°; C8-C9-N10-C11 175°; C9-N10-C11-C12 60°	1.00
5	C1-Si2-C5-C6 28°; C7-C8-C9-N10 132°; C8-C9-N10-C11 -70°; C9-N10-C11-C12 91°	1.06

C[Si](C)(C)c1ccc(CN[C@H]2CC[C@@H]3SCO[C@@H]23)[nH]1

conformer	shape	relative energy (kcal/mol)
1	C1-Si2-C5-C6 -98°; C7-C8-C9-N10 -86°; C8-C9-N10-C11 -41°; C9-N10-C11-C12 178°; hydrogen bond N19-H···O17 2.09 Å	0.00
2	C1-Si2-C5-C6 -68°; C7-C8-C9-N10 135°; C8-C9-N10-C11 180°; C9-N10-C11-C12 165°	1.77
3	C1-Si2-C5-C6 148°; C7-C8-C9-N10 -83°; C8-C9-N10-C11 -45°; C9-N10-C11-C12 -179°; hydrogen bond N19-H···O17 2.09 Å	1.87
4	C1-Si2-C5-C6 -59°; C7-C8-C9-N10 143°; C8-C9-N10-C11 -73°; C9-N10-C11-C12 166°	1.88